Deprotonation enthalpies, calculated (gas phase, 298.15 K, from a machine-learned potential, ±2 kJ/mol)

**CN(C)N1CCC(c2ccccc2)CC1=O**

ion formed: atom; deprotonation enthalpy (kJ/mol)
- CN(C)N1CCC(c2ccccc2)[CH-]C1=O: C; 1539

**CN1CCC(C#N)CC1=O**

- CN1CCC(C#N)[CH-]C1=O: C; 1518
- CN1CC[C-](C#N)CC1=O: C; 1527

**CN1CCC(C(F)(F)F)CC1=O**

- CN1CCC(C(F)(F)F)[CH-]C1=O: C; 1531

**CN1CCC(CO)CC1=O**

- CN1CCC(C[O-])CC1=O: O; 1535
- CN1CCC(CO)[CH-]C1=O: C; 1538

**CN1CCC(Cc2ccccc2)CC1=O**

- CN1CCC(Cc2ccccc2)[CH-]C1=O: C; 1559

**CN1CCC(F)CC1=O**

- CN1CCC(F)[CH-]C1=O: C; 1519

**CN1CCC(N(C)C)CC1=O**

- CN1CCC(N(C)C)[CH-]C1=O: C; 1556

**CN1CCC(O)CC1=O**

- CN1CCC(O)[CH-]C1=O: C; 1527
- CN1CCC([O-])CC1=O: O; 1527